Enthalpies of isomers of C11H13FO (calculated, gas phase, 298.15 K, machine-learned potential, ±0.01 eV)

isomer: relative enthalpy (eV)
CC/C=C(\O)Cc1ccc(F)cc1: 0.000
CC/C=C(/O)Cc1ccc(F)cc1: 0.051